Calculated conformers (gas phase, atoms numbered as in the SMILES, hydrogens last, ±0.1 kcal/mol)

O[C@H](c1c[nH]cn1)N1C[C@H]2NC[C@H](N[C@@H]3CCc4ccncc43)[C@H]21

conformer	shape	energy above the lowest (kcal/mol)
1	H25-O1-C2-C3 81°; O1-C2-C3-C4 -43°; O1-C2-N8-C9 -76°; C12-C13-N14-C15 84°; C13-N14-C15-C16 -174°	0.00
2	H25-O1-C2-C3 165°; O1-C2-C3-C4 -7°; O1-C2-N8-C9 -167°; C12-C13-N14-C15 174°; C13-N14-C15-C16 -61°	1.48
3	H25-O1-C2-C3 59°; O1-C2-C3-C4 -81°; O1-C2-N8-C9 -66°; C12-C13-N14-C15 161°; C13-N14-C15-C16 56°	2.24
4	H25-O1-C2-C3 -17°; O1-C2-C3-C4 -157°; O1-C2-N8-C9 52°; C12-C13-N14-C15 78°; C13-N14-C15-C16 -72°; hydrogen bond O1-H···N7 2.09 Å	2.37
5	H25-O1-C2-C3 56°; O1-C2-C3-C4 127°; O1-C2-N8-C9 -72°; C12-C13-N14-C15 96°; C13-N14-C15-C16 62°	3.14

O[C@H](c1c[nH]cn1)N1C[C@H]2NC[C@H](N[C@@H]3CCc4ccncc43)[C@@H]21

conformer	shape	energy above the lowest (kcal/mol)
1	H25-O1-C2-C3 -21°; O1-C2-C3-C4 -146°; O1-C2-N8-C9 -46°; C12-C13-N14-C15 78°; C13-N14-C15-C16 -152°; hydrogen bond O1-H···N7 2.10 Å; hydrogen bond N5-H···N21 2.28 Å	0.00
2	H25-O1-C2-C3 21°; O1-C2-C3-C4 158°; O1-C2-N8-C9 -54°; C12-C13-N14-C15 170°; C13-N14-C15-C16 -110°; hydrogen bond O1-H···N7 2.10 Å	0.84
3	H25-O1-C2-C3 -23°; O1-C2-C3-C4 -143°; O1-C2-N8-C9 -40°; C12-C13-N14-C15 82°; C13-N14-C15-C16 -156°; hydrogen bond O1-H···N7 2.08 Å; hydrogen bond N5-H···N21 2.20 Å	0.99
4	H25-O1-C2-C3 -49°; O1-C2-C3-C4 -108°; O1-C2-N8-C9 -159°; C12-C13-N14-C15 -176°; C13-N14-C15-C16 -63°	3.30
5	H25-O1-C2-C3 50°; O1-C2-C3-C4 23°; O1-C2-N8-C9 -48°; C12-C13-N14-C15 96°; C13-N14-C15-C16 -78°; hydrogen bond N14-H···N7 2.26 Å	4.94

CCOc1ncnc(OC(=O)[C@H]2CCCC[C@H](OC)SC2)n1

conformer	shape	energy above the lowest (kcal/mol)
1	C1-C2-O3-C4 180°; C2-O3-C4-N5 -1°; N7-C8-O9-C10 69°; C8-O9-C10-O11 10°; O9-C10-C12-C13 -171°	0.00
2	C1-C2-O3-C4 -179°; C2-O3-C4-N5 -1°; N7-C8-O9-C10 82°; C8-O9-C10-O11 5°; O9-C10-C12-C13 -68°	0.16
3	C1-C2-O3-C4 -82°; C2-O3-C4-N5 0°; N7-C8-O9-C10 -68°; C8-O9-C10-O11 -10°; O9-C10-C12-C13 -70°	0.61
4	C1-C2-O3-C4 -77°; C2-O3-C4-N5 176°; N7-C8-O9-C10 -118°; C8-O9-C10-O11 5°; O9-C10-C12-C13 158°	1.95
5	C1-C2-O3-C4 180°; C2-O3-C4-N5 180°; N7-C8-O9-C10 -93°; C8-O9-C10-O11 2°; O9-C10-C12-C13 74°	2.04

CCOc1cc(F)c(C)cc1NO

conformer	shape	energy above the lowest (kcal/mol)
1	C1-C2-O3-C4 -179°; C2-O3-C4-C5 -3°; C10-C11-N12-O13 33°; C11-N12-O13-H25 -124°	0.00
2	C1-C2-O3-C4 79°; C2-O3-C4-C5 2°; C10-C11-N12-O13 33°; C11-N12-O13-H25 -124°	1.12
3	C1-C2-O3-C4 76°; C2-O3-C4-C5 8°; C10-C11-N12-O13 -33°; C11-N12-O13-H25 125°	1.16
4	C1-C2-O3-C4 -175°; C2-O3-C4-C5 -91°; C10-C11-N12-O13 -30°; C11-N12-O13-H25 124°	1.84
5	C1-C2-O3-C4 -74°; C2-O3-C4-C5 99°; C10-C11-N12-O13 30°; C11-N12-O13-H25 -124°	2.32